# Bond dissociation enthalpy by substituent (computed, gas phase, 298.15 K, from a machine-learned potential, ±0.4 kcal/mol)

{"substituent": "cyano", "molecule": "CC(C)(F)CC#N", "product": "C[C](C)F + [CH2]C#N", "bond_dissociation_enthalpy_kcal_per_mol": 83.5}
{"substituent": "methoxycarbonyl", "molecule": "COC(=O)CC(C)(C)F", "product": "[CH2]C(=O)OC + C[C](C)F", "bond_dissociation_enthalpy_kcal_per_mol": 86.0}
{"substituent": "tert-butyl", "molecule": "CC(C)(C)CC(C)(C)F", "product": "[CH2]C(C)(C)C + C[C](C)F", "bond_dissociation_enthalpy_kcal_per_mol": 86.0}
{"substituent": "methoxy", "molecule": "COCC(C)(C)F", "product": "[CH2]OC + C[C](C)F", "bond_dissociation_enthalpy_kcal_per_mol": 86.7}
{"substituent": "cyclopropyl", "molecule": "CC(C)(F)CC1CC1", "product": "C[C](C)F + [CH2]C1CC1", "bond_dissociation_enthalpy_kcal_per_mol": 87.1}
{"substituent": "chloro", "molecule": "CC(C)(F)CCl", "product": "C[C](C)F + [CH2]Cl", "bond_dissociation_enthalpy_kcal_per_mol": 88.3}
{"substituent": "isopropyl", "molecule": "CC(C)CC(C)(C)F", "product": "[CH2]C(C)C + C[C](C)F", "bond_dissociation_enthalpy_kcal_per_mol": 88.6}
{"substituent": "acetoxy", "molecule": "CC(=O)OCC(C)(C)F", "product": "[CH2]OC(C)=O + C[C](C)F", "bond_dissociation_enthalpy_kcal_per_mol": 88.9}
{"substituent": "aminomethyl", "molecule": "CC(C)(F)CCN", "product": "C[C](C)F + [CH2]CN", "bond_dissociation_enthalpy_kcal_per_mol": 89.6}
{"substituent": "hydroxymethyl", "molecule": "CC(C)(F)CCO", "product": "C[C](C)F + [CH2]CO", "bond_dissociation_enthalpy_kcal_per_mol": 90.4}
{"substituent": "fluoro", "molecule": "CC(C)(F)CF", "product": "C[C](C)F + [CH2]F", "bond_dissociation_enthalpy_kcal_per_mol": 91.2}
{"substituent": "methylsulfonyl", "molecule": "CC(C)(F)CS(C)(=O)=O", "product": "C[C](C)F + [CH2]S(C)(=O)=O", "bond_dissociation_enthalpy_kcal_per_mol": 91.3}